## Computed reaction enthalpies from bond strengths (isolated molecules, 298.15 K, bond dissociation enthalpies in kJ/mol, ±2 kJ/mol)

CC(C)(O)CCO + bromine (BrBr) -> OCCBr + CC(C)(O)Br: ΔH -37.9 kJ/mol
  broken: C-C in CC(C)(O)CCO 364.0, Br-Br in bromine (BrBr) 192.5
  formed: C-Br in OCCBr 302.7, C-Br in CC(C)(O)Br 291.7